## Calculated reaction thermochemistry (isolated molecules, 298.15 K, machine-learned potential, ±3 kJ/mol)

reaction: ΔH (kJ/mol); ΔG (kJ/mol); log10 K
C=C(C)C1CCCO1 + hydrogen, [H][H] = CC(C)C1CCCO1: -123; -85; 15.0
C=C(C)C1CCCO1 + chlorine, ClCl = C=C(C)C1OCCC1Cl + hydrogen chloride, Cl: -125; -120; 21.0
C=C(C)C1CCCO1 + water, O = CC(CO)C1CCCO1: -41; 9; -1.6
C=C(C)C1CCCO1 + 1,3-butadiene, C=CC=C = CC1(C2CCCO2)CC=CCC1: -163; -97; 17.0
C=C(C)C1CCCO1 + hydrogen chloride, Cl = CC(CCl)C1CCCO1: -60; -14; 2.4
C=C(C)C1CCCO1 + hydrogen bromide, Br = CC(C)(Br)C1CCCO1: -86; -36; 6.2
C=C(C)C1CCCO1 + bromine, BrBr = CC(Br)(CBr)C1CCCO1: -128; -76; 13.4
C=C(C)C1CCCO1 + chlorine, ClCl = C=C(CCl)C1CCCO1 + hydrogen chloride, Cl: -114; -110; 19.3
CC#CC1CCCO1 + chlorine, ClCl = ClCC#CC1CCCO1 + hydrogen chloride, Cl: -102; -98; 17.2
CC#CC1CCCO1 + methane, C = propyne, C#CC + CC1CCCO1: 11; 11; -2.0
CC#CC1CCCO1 + chlorine, ClCl = CC#CC1(Cl)CCCO1 + hydrogen chloride, Cl: -138; -135; 23.6
CC#CC1CCCO1 + hydrogen, [H][H] = CC=CC1CCCO1: -170; -129; 22.7
CC(=O)NC1CCCO1 + chlorine, ClCl = O=C(CCl)NC1CCCO1 + hydrogen chloride, Cl: -113; -108; 19.0
CC(=O)NC1CCCO1 + water, O = acetic acid, CC(=O)O + NC1CCCO1: 12; 7; -1.2
CC(=O)NC1CCCO1 + chlorine, ClCl = CC(=O)NC1CC(Cl)CO1 + hydrogen chloride, Cl: -125; -119; 20.9
CC(=O)NC1CCCO1 + methane, C = ethane, CC + O=CNC1CCCO1: 37; 37; -6.4
CC(C)C1CCCO1 + methane, C = CC1CCCO1 + propane, CCC: 18; 10; -1.7
CC(C)C1CCCO1 + chlorine, ClCl = CC(C)C1CC(Cl)CO1 + hydrogen chloride, Cl: -128; -125; 21.9
CC(C)C1CCCO1 + chlorine, ClCl = CC(C)C1CCC(Cl)O1 + hydrogen chloride, Cl: -151; -147; 25.7
CN(C)C1CCCO1 + chlorine, ClCl = CN(C)C1OCCC1Cl + hydrogen chloride, Cl: -120; -119; 20.8
CN(C)C1CCCO1 + chlorine, ClCl = CN(C)C1CCC(Cl)O1 + hydrogen chloride, Cl: -149; -147; 25.7
COC1CCCO1 + chlorine, ClCl = COC1CCC(Cl)O1 + hydrogen chloride, Cl: -143; -140; 24.5
COC1CCCO1 + chlorine, ClCl = COC1OCCC1Cl + hydrogen chloride, Cl: -124; -121; 21.2